Conformers, computed (gas phase, atoms numbered as in the SMILES, hydrogens last, ±0.1 kcal/mol):

NC/C=C/C(=O)CC(=O)O:

{"conformer": "1", "shape": "H11-N1-C2-C3 169°; N1-C2-C3-C4 -5°; C3-C4-C5-O6 -3°; C4-C5-C7-C8 178°; C5-C7-C8-O9 -179°; hydrogen bond O10-H···O6 1.71 Å", "delta_e_kcal_per_mol": 0.00}
{"conformer": "2", "shape": "H11-N1-C2-C3 72°; N1-C2-C3-C4 3°; C3-C4-C5-O6 179°; C4-C5-C7-C8 180°; C5-C7-C8-O9 -180°; hydrogen bond O10-H···O6 1.70 Å", "delta_e_kcal_per_mol": 0.27}
{"conformer": "3", "shape": "H11-N1-C2-C3 -60°; N1-C2-C3-C4 0°; C3-C4-C5-O6 0°; C4-C5-C7-C8 -180°; C5-C7-C8-O9 179°; hydrogen bond O10-H···O6 1.72 Å", "delta_e_kcal_per_mol": 0.51}
{"conformer": "4", "shape": "H11-N1-C2-C3 -55°; N1-C2-C3-C4 117°; C3-C4-C5-O6 180°; C4-C5-C7-C8 180°; C5-C7-C8-O9 180°; hydrogen bond O10-H···O6 1.71 Å", "delta_e_kcal_per_mol": 0.96}
{"conformer": "5", "shape": "H11-N1-C2-C3 -70°; N1-C2-C3-C4 -4°; C3-C4-C5-O6 -175°; C4-C5-C7-C8 65°; C5-C7-C8-O9 -116°", "delta_e_kcal_per_mol": 1.06}

NC/C=C\C(=O)CC(=O)O:

{"conformer": "1", "shape": "H11-N1-C2-C3 -73°; N1-C2-C3-C4 171°; C3-C4-C5-O6 8°; C4-C5-C7-C8 162°; C5-C7-C8-O9 -162°; hydrogen bond O10-H···O6 1.72 Å", "delta_e_kcal_per_mol": 0.00}
{"conformer": "2", "shape": "H11-N1-C2-C3 74°; N1-C2-C3-C4 -170°; C3-C4-C5-O6 -7°; C4-C5-C7-C8 164°; C5-C7-C8-O9 -164°; hydrogen bond O10-H···O6 1.72 Å", "delta_e_kcal_per_mol": 0.02}
{"conformer": "3", "shape": "H11-N1-C2-C3 -74°; N1-C2-C3-C4 9°; C3-C4-C5-O6 65°; C4-C5-C7-C8 52°; C5-C7-C8-O9 -143°; hydrogen bond N1-H···O6 2.21 Å; hydrogen bond O10-H···N1 1.80 Å", "delta_e_kcal_per_mol": 0.39}
{"conformer": "4", "shape": "H11-N1-C2-C3 -63°; N1-C2-C3-C4 81°; C3-C4-C5-O6 -16°; C4-C5-C7-C8 171°; C5-C7-C8-O9 -169°; hydrogen bond O10-H···O6 1.73 Å", "delta_e_kcal_per_mol": 0.56}
{"conformer": "5", "shape": "H11-N1-C2-C3 -64°; N1-C2-C3-C4 80°; C3-C4-C5-O6 -18°; C4-C5-C7-C8 -66°; C5-C7-C8-O9 0°", "delta_e_kcal_per_mol": 1.36}